Calculated positions (bohr), a relaxed molecule. Atoms in the order of the SMILES, hydrogens last

{"atoms": ["C", "C", "O", "C", "C", "C", "C", "F", "F", "F", "H", "H", "H", "H", "H", "H", "H"],
 "positions": [[2.191, -4.335, -3.969], [3.176, -2.661, -2.364], [1.919, -1.005, -0.866], [-0.737, -1.074, -1.037], [-1.851, 0.837, 0.702], [-0.507, 2.349, 2.183], [-1.699, 4.234, 3.898], [-4.219, 4.251, 3.755], [-0.902, 6.581, 3.37], [-1.087, 3.788, 6.315], [0.19, -4.571, -4.267], [3.465, -5.521, -5.027], [5.19, -2.462, -2.101], [-1.431, -2.961, -0.543], [-1.334, -0.686, -2.981], [-3.893, 0.946, 0.708], [1.532, 2.293, 2.228]]}

Bonds of each atom but hydrogen, with their lengths:
C1: C2 2.520, H11 2.037, H12 2.037
C2: C1 2.520, O3 2.562, H13 2.041
O3: C2 2.562, C4 2.662
C4: O3 2.662, C5 2.814, H14 2.070, H15 2.070
C5: C4 2.814, C6 2.507, H16 2.045
C6: C5 2.507, C7 2.813, H17 2.040
C7: C6 2.813, F8 2.524, F9 2.534, F10 2.533
F8: C7 2.524
F9: C7 2.534
F10: C7 2.533

Double bonds: C1=C2, C5=C6

SMILES: C=COC/C=C/C(F)(F)F